**Isomers of C14H12BN3O4, computed (isolated molecules, 298.15 K, ±0.014 eV)**

isomer	relative enthalpy (eV)
N#Cc1onnc1B(O)O/C=C\[C@@H]1OCCc2ccccc21	0.000
N#Cc1onnc1B(O)O/C=C/[C@@H]1OCCc2ccccc21	0.101